Computed effects of one substituent (isolated molecules, 298.15 K, ±2 kJ/mol)

Bond dissociation enthalpy:

substituent: molecule; product; bond dissociation enthalpy (kJ/mol)
- carboxy: NCCC#CCC(=O)O; NC[CH]C#CCC(=O)O + [H]; 374.1
- methoxy: COCC#CCCN; COCC#C[CH]CN + [H]; 376.0
- phenyl: NCCC#CCc1ccccc1; NC[CH]C#CCc1ccccc1 + [H]; 376.0
- trifluoromethyl: NCCC#CCC(F)(F)F; NC[CH]C#CCC(F)(F)F + [H]; 375.4
- acetyl: CC(=O)CC#CCCN; CC(=O)CC#C[CH]CN + [H]; 375.4

Deprotonation enthalpy:

substituent: molecule; product; deprotonation enthalpy (kJ/mol)
- methylsulfonyl: CC(=O)CSSCS(C)(=O)=O; CC(=O)[CH-]SSCS(C)(=O)=O; 1396.3
- H: CSSCC(C)=O; CSS[CH-]C(C)=O; 1452.0
- phenyl: CC(=O)CSSCc1ccccc1; CC(=O)[CH-]SSCc1ccccc1; 1449.5
- difluoromethyl: CC(=O)CSSCC(F)F; CC(=O)[CH-]SSCC(F)F; 1415.6
- fluoromethyl: CC(=O)CSSCCF; CC(=O)[CH-]SSCCF; 1432.1

Loss of hydrogen from the alcohol:

substituent: molecule; product; reaction enthalpy (kJ/mol)
- benzyl: O=C(OCCc1ccccc1)C(O)S; O=C(S)C(=O)OCCc1ccccc1 + [H][H]; 61.2
- bromo: O=C(OCBr)C(O)S; O=C(S)C(=O)OCBr + [H][H]; 65.7
- methoxycarbonyl: COC(=O)COC(=O)C(O)S; COC(=O)COC(=O)C(=O)S + [H][H]; 66.6
- mercapto: O=C(OCS)C(O)S; O=C(S)C(=O)OCS + [H][H]; 65.4
- aminomethyl: NCCOC(=O)C(O)S; NCCOC(=O)C(=O)S + [H][H]; 62.4